# Enthalpies of isomers of C6H9N7O4, calculated (isolated molecules, 298.15 K, ±0.3 kcal/mol)

| isomer | relative enthalpy (kcal/mol) |
| --- | --- |
| CN(C)c1nnn(C(=O)OC(=O)N/C=N\O)n1 | 0.0 |
| CN(C)c1nnn(C(=O)OC(=O)N/C=N/O)n1 | 3.4 |